# Isomers (calculated, gas phase, 298.15 K, ±0.18 kcal/mol)

## C7H9N

isomer: relative enthalpy (kcal/mol)
C=C[C@@H]1C[C@H]1CC#N: 0.0
C=C[C@@H]1C[C@@H]1CC#N: 0.1

## C7H9N

C#CC/C=C/C=C/N: 0.0
C#CC/C=C/C=C\N: 0.1
C#CC/C=C\C=C\N: 1.5
C#CC/C=C\C=C/N: 1.6

## C18H14N4O2

O=C(c1cnc(/C=C/N2CCc3ccccc32)cn1)c1ncco1: 0.0
O=C(c1cnc(/C=C\N2CCc3ccccc32)cn1)c1ncco1: 5.9